Acidities (calculated, gas phase, 298.15 K, from a machine-learned potential, ±0.02 eV)

C#Cc1cc(C=O)cc(C(C)(C)C)c1:

ion formed: atom | deprotonation enthalpy (eV)
[C-]#Cc1cc(C=O)cc(C(C)(C)C)c1: C | 15.819

CC(C)CC=CCO:

CC(C)CC=CC[O-]: O | 16.211

CC(C)(C)c1ccc(C2CC2)[nH]1:

CC(C)(C)c1ccc(C2CC2)[n-]1: N | 15.324

O=S(=O)(Nc1ccsn1)C1CCC2NCCC2C1:

O=S(=O)([N-]c1ccsn1)C1CCC2NCCC2C1: N | 14.345
O=S(=O)(Nc1ccsn1)[C-]1CCC2NCCC2C1: C | 15.543
O=S(=O)(Nc1ccsn1)C1CCC2[N-]CCC2C1: N | 16.370

NCC1CC1:

[NH-]CC1CC1: N | 17.164

COC(=O)N1CCOC(CN)C1:

COC(=O)N1CCOC(C[NH-])C1: N | 16.837